**Conformers, calculated (isolated molecules, atoms numbered as in the SMILES, hydrogens last, ±0.004 eV)**

COC[C@@H]1CC[C@@H](C(F)(F)F)CC1:

conformer: shape, relative energy (eV)
1: C1-O2-C3-C4 -179°; O2-C3-C4-C5 -176°; C6-C7-C8-F9 -177°; C3 on C4 equatorial; C8 on C7 equatorial, 0.000
2: C1-O2-C3-C4 179°; O2-C3-C4-C5 62°; C6-C7-C8-F9 -59°; C3 on C4 equatorial; C8 on C7 equatorial, 0.005
3: C1-O2-C3-C4 77°; O2-C3-C4-C5 179°; C6-C7-C8-F9 -58°; C3 on C4 equatorial; C8 on C7 equatorial, 0.049

COC[C@@H]1CC[C@H](C(F)F)CC1:

1: C1-O2-C3-C4 180°; O2-C3-C4-C5 61°; C6-C7-C8-F9 59°; C3 on C4 equatorial; C8 on C7 axial, 0.000
2: C1-O2-C3-C4 179°; O2-C3-C4-C5 -61°; C6-C7-C8-F9 60°; C3 on C4 equatorial; C8 on C7 axial, 0.003
3: C1-O2-C3-C4 179°; O2-C3-C4-C5 61°; C6-C7-C8-F9 174°; C3 on C4 equatorial; C8 on C7 axial, 0.072
4: C1-O2-C3-C4 -179°; O2-C3-C4-C5 -65°; C6-C7-C8-F9 173°, 0.181
5: C1-O2-C3-C4 180°; O2-C3-C4-C5 58°; C6-C7-C8-F9 57°, 0.187

COC[C@@H]1CC[C@H](C(N)=O)CC1:

1: C1-O2-C3-C4 178°; O2-C3-C4-C5 -62°; C6-C7-C8-N9 -175°; C7-C8-N9-H24 -13°; C3 on C4 equatorial; C8 on C7 axial, 0.000
2: C1-O2-C3-C4 180°; O2-C3-C4-C5 63°; C6-C7-C8-N9 136°; C7-C8-N9-H24 175°; C3 on C4 axial; C8 on C7 equatorial, 0.082
3: C1-O2-C3-C4 -177°; O2-C3-C4-C5 -171°; C6-C7-C8-N9 157°; C7-C8-N9-H24 172°, 0.182
4: C1-O2-C3-C4 -180°; O2-C3-C4-C5 63°; C6-C7-C8-N9 -89°; C7-C8-N9-H24 8°; hydrogen bond N9-H···O2 2.04 Å, 0.194
5: C1-O2-C3-C4 -177°; O2-C3-C4-C5 68°; C6-C7-C8-N9 174°; C7-C8-N9-H24 15°, 0.203

COC[C@@H]1CC[C@@H](C(N)=O)CC1:

1: C1-O2-C3-C4 -180°; O2-C3-C4-C5 -61°; C6-C7-C8-N9 -112°; C7-C8-N9-H24 178°; C3 on C4 equatorial; C8 on C7 equatorial, 0.000
2: C1-O2-C3-C4 180°; O2-C3-C4-C5 62°; C6-C7-C8-N9 -120°; C7-C8-N9-H24 177°; C3 on C4 equatorial; C8 on C7 equatorial, 0.002
3: C1-O2-C3-C4 180°; O2-C3-C4-C5 63°; C6-C7-C8-N9 -133°; C7-C8-N9-H24 -1°; C3 on C4 equatorial; C8 on C7 equatorial, 0.004
4: C1-O2-C3-C4 -70°; O2-C3-C4-C5 -54°; C6-C7-C8-N9 -115°; C7-C8-N9-H24 179°; C3 on C4 equatorial; C8 on C7 equatorial, 0.038

COC[C@@H]1CC[C@H](C)CC1:

1: C1-O2-C3-C4 180°; O2-C3-C4-C5 -62°; C3 on C4 axial; C8 on C7 equatorial, 0.000
2: C1-O2-C3-C4 -179°; O2-C3-C4-C5 -175°; C3 on C4 equatorial; C8 on C7 axial, 0.007
3: C1-O2-C3-C4 180°; O2-C3-C4-C5 62°; C3 on C4 equatorial; C8 on C7 axial, 0.015
4: C1-O2-C3-C4 68°; O2-C3-C4-C5 177°; C3 on C4 axial; C8 on C7 equatorial, 0.044
5: C1-O2-C3-C4 -180°; O2-C3-C4-C5 64°; C3 on C4 axial; C8 on C7 equatorial, 0.060

COC[C@@H]1CC[C@@H](C)CC1:

1: C1-O2-C3-C4 -179°; O2-C3-C4-C5 -175°; C3 on C4 equatorial; C8 on C7 equatorial, 0.000
2: C1-O2-C3-C4 -180°; O2-C3-C4-C5 63°; C3 on C4 equatorial; C8 on C7 equatorial, 0.014
3: C1-O2-C3-C4 -75°; O2-C3-C4-C5 -56°; C3 on C4 equatorial; C8 on C7 equatorial, 0.045
4: C1-O2-C3-C4 69°; O2-C3-C4-C5 -98°; C3 on C4 equatorial; C8 on C7 equatorial, 0.162